Length of the C-F bond by substituent, computed (gas phase):

substituent: molecule, length of the C-F bond (Å)
bromo: FCBr, 1.357
carboxy: O=C(O)CF, 1.364
methylsulfonyl: CS(=O)(=O)CF, 1.368
phenoxy: FCOc1ccccc1, 1.379
4-pyridyl: FCc1ccncc1, 1.380
cyanomethyl: N#CCCF, 1.381
4-(trifluoromethyl)phenyl: FCc1ccc(C(F)(F)F)cc1, 1.381
hydroxy: OCF, 1.382
4-chlorophenyl: FCc1ccc(Cl)cc1, 1.382
4-fluorophenyl: FCc1ccc(F)cc1, 1.383
4-methoxyphenyl: COc1ccc(CF)cc1, 1.384
carbamoyl: NC(=O)CF, 1.387
propynyl: CC#CCF, 1.387
allyl: C=CCCF, 1.390
ethyl: CCCF, 1.392
hydroxymethyl: OCCF, 1.393
aminomethyl: NCCF, 1.394
2-hydroxyethyl: OCCCF, 1.394
dimethylphosphino: CP(C)CF, 1.396
dimethylamino: CN(C)CF, 1.416